Bonds broken and formed (calculated, isolated molecules, 298.15 K, bond dissociation enthalpies in kcal/mol, ±0.6 kcal/mol):

C=Cc1c[nH]c([N+](=O)[O-])n1 + hydrogen ([H][H]) → ethylene (C=C) + O=[N+]([O-])c1ncc[nH]1
Broken: C-C in C=Cc1c[nH]c([N+](=O)[O-])n1 123.7, H-H in hydrogen ([H][H]) 104.1
Formed: C-H in ethylene (C=C) 110.5, C-H in O=[N+]([O-])c1ncc[nH]1 118.5
ΔH = 227.8 - 229.0 = -1.2 kcal/mol

FC(Cc1cccs1)Oc1ccccc1 + hydrogen bromide (Br) → 2-bromothiophene (Brc1cccs1) + CC(F)Oc1ccccc1
Broken: C-C in FC(Cc1cccs1)Oc1ccccc1 110.4, Br-H in hydrogen bromide (Br) 87.2
Formed: C-Br in 2-bromothiophene (Brc1cccs1) 83.7, C-H in CC(F)Oc1ccccc1 104.5
ΔH = 197.6 - 188.2 = 9.4 kcal/mol